Computed tautomeric equilibria (isolated molecules, 298.15 K, ±0.2 to 0.7 kcal/mol):

tautomer A: tautomer B, ΔH (A to B) (kcal/mol), ΔG (A to B) (kcal/mol), B at equilibrium (%)
COC(O)=C1CCC(O)C1: COC(=O)C1CCC(O)C1, -28.8, -27.5, >99
C=CC(OC(=O)C=CO)c1ccc(N)cc1: C=CC(OC(=O)CC=O)c1ccc(N)cc1, 3.1, 1.7, 5
C=CC(OC(O)=CC=O)c1ccc(N)cc1: C=CC(OC(=O)CC=O)c1ccc(N)cc1, -6.8, -8.2, >99
OC(O)=C1CC(c2ccccc2)CO1: O=C(O)C1CC(c2ccccc2)CO1, -24.8, -24.0, >99
NCN=C(O)OCCO: NCNC(=O)OCCO, -16.6, -17.3, >99
C=Cc1nc2cc(S(C)(=O)=O)ccc2[nH]1: C=Cc1nc2ccc(S(C)(=O)=O)cc2[nH]1, -0.2, -0.3, 63
CC=C1N=c2ccc(S(C)(=O)=O)cc2=N1: C=Cc1nc2ccc(S(C)(=O)=O)cc2[nH]1, -24.1, -24.1, >99
C=C(O)OC(Cl)CC: CCC(Cl)OC(C)=O, -25.6, -26.1, >99
O=CC=CNCBr: O=CCC=NCBr, 10.7, 9.8, <1
OC=CC=NCBr: O=CCC=NCBr, 5.0, 3.8, <1
OC1=CC(Br)CCN1C1CC1: O=C1CC(Br)CCN1C1CC1, -18.8, -18.7, >99
OCC=S: OC=CS, -5.5, -5.6, >99
O=CCS: OC=CS, 4.3, 4.9, <1
C=C(O)C1CCCC(c2ccccc2)O1: CC(=O)C1CCCC(c2ccccc2)O1, -11.2, -11.7, >99
CC(O)=C1CCCC(c2ccccc2)O1: CC(=O)C1CCCC(c2ccccc2)O1, -7.9, -8.1, >99
COC(O)=CP(C)C1CCCCCC1: COC(=O)CP(C)C1CCCCCC1, -21.6, -21.6, >99